# Electron affinities of radicals (calculated, gas phase, 298.15 K, from a machine-learned potential, ±2 kJ/mol)

| radical | anion | electron affinity (kJ/mol) |
| --- | --- | --- |
| [CH2]S(=O)(=O)CC(N)CCl | [CH2-]S(=O)(=O)CC(N)CCl | 250.6 |
| CS(=O)(=O)[CH]C(N)CCl | CS(=O)(=O)[CH-]C(N)CCl | 236.3 |
| CS(=O)(=O)CC([NH])CCl | CS(=O)(=O)CC([NH-])CCl | 207.4 |
| [CH2]S(=O)(=O)CC(N)CF | [CH2-]S(=O)(=O)CC(N)CF | 235.6 |
| CS(=O)(=O)[CH]C(N)CF | CS(=O)(=O)[CH-]C(N)CF | 225.6 |
| CS(=O)(=O)CC([NH])CF | CS(=O)(=O)CC([NH-])CF | 187.4 |
| [CH2]S(=O)(=O)CC(N)CS(C)(=O)=O | [CH2-]S(=O)(=O)CC(N)CS(C)(=O)=O | 267.0 |
| CS(=O)(=O)[CH]C(N)CS(C)(=O)=O | CS(=O)(=O)[CH-]C(N)CS(C)(=O)=O | 256.4 |
| CS(=O)(=O)CC([NH])CS(C)(=O)=O | CS(=O)(=O)CC([NH-])CS(C)(=O)=O | 208.4 |
| [CH2]S(=O)(=O)CC(N)Cc1ccccc1 | [CH2-]S(=O)(=O)CC(N)Cc1ccccc1 | 234.4 |
| CS(=O)(=O)[CH]C(N)Cc1ccccc1 | CS(=O)(=O)[CH-]C(N)Cc1ccccc1 | 215.7 |
| CS(=O)(=O)CC([NH])Cc1ccccc1 | CS(=O)(=O)CC([NH-])Cc1ccccc1 | 177.4 |